Bonds broken and formed (calculated, isolated molecules, 298.15 K, bond dissociation enthalpies in kcal/mol, from a machine-learned potential, ±0.5 kcal/mol):

CC(CCO)OO + [H][H] -> CC(C)OO + CO; broken C-C in CC(CCO)OO 89.2, H-H in [H][H] 104.1; formed C-H in CC(C)OO 102.7, C-H in CO 96.0; ΔH 193.3 - 198.7 = -5.4 kcal/mol

CC(C)CC(O)N=O + CCl -> C + CC(C)C(Cl)C(O)N=O; broken H-C in CC(C)CC(O)N=O 99.0, C-Cl in CCl 83.6; formed H-C in C 104.7, C-Cl in CC(C)C(Cl)C(O)N=O 82.5; ΔH 182.6 - 187.2 = -4.6 kcal/mol